**Bond strengths, calculated (isolated molecules, 298.15 K, machine-learned potential, ±1.9 kJ/mol)**

NCCOCBr:

| bond | radicals formed | bond dissociation enthalpy (kJ/mol) |
| --- | --- | --- |
| N-H | [NH]CCOCBr + hydrogen atom, [H] | 423.3 |
| C-H | NC[CH]OCBr + hydrogen atom, [H] | 409.2 |
| C-H | NCCO[CH]Br + hydrogen atom, [H] | 406.3 |
| C-H | N[CH]COCBr + hydrogen atom, [H] | 382.8 |
| C-O | [CH2]CN + [O]CBr | 367.5 |
| C-O | NCC[O] + [CH2]Br | 366.6 |
| C-N | amino radical, [NH2] + [CH2]COCBr | 365.5 |
| C-C | [CH2]N + [CH2]OCBr | 345.5 |
| C-Br | [CH2]OCCN + bromine atom, [Br] | 291.3 |

C#Cc1cc(C)on1:

| bond | radicals formed | bond dissociation enthalpy (kJ/mol) |
| --- | --- | --- |
| C-C | [C]#C + Cc1c[c]no1 | 591.9 |
| C-H | [C]#Cc1cc(C)on1 + hydrogen atom, [H] | 557.4 |
| C-H | C#Cc1[c]c(C)on1 + hydrogen atom, [H] | 510.5 |
| C-C | C#Cc1c[c]on1 + methyl radical, [CH3] | 472.9 |
| C-H | C#Cc1cc([CH2])on1 + hydrogen atom, [H] | 377.7 |

C#CCCNC(=O)CN:

| bond | radicals formed | bond dissociation enthalpy (kJ/mol) |
| --- | --- | --- |
| C-H | [C]#CCCNC(=O)CN + hydrogen atom, [H] | 556.2 |
| C-C | [C]#C + [CH2]CNC(=O)CN | 529.6 |
| N-H | C#CCC[N]C(=O)CN + hydrogen atom, [H] | 462.6 |
| N-H | C#CCCNC(=O)C[NH] + hydrogen atom, [H] | 417.8 |
| C-N | C#CC[CH2] + [NH]C(=O)CN | 415.2 |
| C-N | C#CCC[NH] + NC[C]=O | 411.2 |
| C-H | C#CC[CH]NC(=O)CN + hydrogen atom, [H] | 396.9 |
| C-H | C#C[CH]CNC(=O)CN + hydrogen atom, [H] | 380.1 |
| C-H | C#CCCNC(=O)[CH]N + hydrogen atom, [H] | 363.3 |
| C-N | C#CCCNC([CH2])=O + amino radical, [NH2] | 351.7 |
| C-C | C#CCCN[C]=O + [CH2]N | 347.0 |
| C-C | C#C[CH2] + [CH2]NC(=O)CN | 304.4 |

CNC(=O)CBr:

| bond | radicals formed | bond dissociation enthalpy (kJ/mol) |
| --- | --- | --- |
| N-H | C[N]C(=O)CBr + hydrogen atom, [H] | 455.6 |
| C-N | C[NH] + O=[C]CBr | 408.6 |
| C-N | methyl radical, [CH3] + [NH]C(=O)CBr | 406.9 |
| C-H | CNC(=O)[CH]Br + hydrogen atom, [H] | 395.6 |
| C-H | [CH2]NC(=O)CBr + hydrogen atom, [H] | 392.9 |
| C-C | CN[C]=O + [CH2]Br | 363.0 |
| C-Br | [CH2]C(=O)NC + bromine atom, [Br] | 278.6 |

SCOCC1CC1:

| bond | radicals formed | bond dissociation enthalpy (kJ/mol) |
| --- | --- | --- |
| C-H | SCOCC1[CH]C1 + hydrogen atom, [H] | 456.6 |
| C-H | SCOC[C]1CC1 + hydrogen atom, [H] | 450.1 |
| C-C | [CH2]OCS + [CH]1CC1 | 404.8 |
| C-H | SCO[CH]C1CC1 + hydrogen atom, [H] | 397.9 |
| C-H | S[CH]OCC1CC1 + hydrogen atom, [H] | 393.7 |
| S-H | [S]COCC1CC1 + hydrogen atom, [H] | 364.6 |
| C-O | [O]CS + [CH2]C1CC1 | 348.9 |
| C-O | [CH2]S + [O]CC1CC1 | 334.6 |
| C-S | sulfanyl radical, [SH] + [CH2]OCC1CC1 | 303.5 |

C#CCOC(=O)NCN:

| bond | radicals formed | bond dissociation enthalpy (kJ/mol) |
| --- | --- | --- |
| C-H | [C]#CCOC(=O)NCN + hydrogen atom, [H] | 558.2 |
| C-C | [C]#C + [CH2]OC(=O)NCN | 505.2 |
| N-H | C#CCOC(=O)[N]CN + hydrogen atom, [H] | 455.8 |
| C-N | C#CCO[C]=O + [NH]CN | 429.1 |
| N-H | C#CCOC(=O)NC[NH] + hydrogen atom, [H] | 428.3 |
| C-O | C#CC[O] + NCN[C]=O | 415.9 |
| C-N | C#CCOC([NH])=O + [CH2]N | 390.2 |
| C-H | C#CCOC(=O)N[CH]N + hydrogen atom, [H] | 387.5 |
| C-H | C#C[CH]OC(=O)NCN + hydrogen atom, [H] | 363.2 |
| C-N | C#CCOC(=O)N[CH2] + amino radical, [NH2] | 349.4 |
| C-O | C#C[CH2] + NCNC([O])=O | 313.4 |